## Geometry (computed, isolated molecules, Å, at the energy minimum)

40
C14H17BrClN2O3PS
H -4.24 -0.10 1.07
O 3.31 -1.02 3.70
N 1.38 2.22 -0.41
H -4.33 -0.49 -1.52
C 4.10 0.35 1.91
P 2.38 1.02 1.83
C 2.48 1.85 0.21
H 3.44 3.42 -2.74
C -2.25 -0.53 0.31
C 4.24 -0.63 3.04
N 0.12 -0.06 0.85
H 4.39 -0.14 0.98
C -2.77 -1.68 -0.62
H 1.32 -1.17 2.10
H -2.93 -0.72 -2.56
H -3.19 -0.84 2.31
H 5.27 -0.99 3.23
H -0.75 -2.22 -1.39
Br 2.30 -1.54 -0.15
C 1.65 2.84 -1.60
C -3.57 -1.20 -1.82
H -0.15 2.48 -2.68
C -3.67 -2.16 0.54
C 2.99 2.96 -1.88
S 3.92 2.27 -0.63
O -1.94 -3.83 -1.23
H 4.79 1.18 2.07
H -4.70 -2.39 0.27
C -1.73 -2.66 -1.10
C 1.41 -0.46 1.28
H -4.05 -2.06 -2.29
C 0.52 3.31 -2.45
O -0.84 -1.99 1.52
C -0.92 -0.92 0.96
H -0.06 4.06 -1.92
H -3.22 -3.00 1.07
H 0.88 3.73 -3.39
C -3.44 -0.81 1.25
H 0.05 0.78 0.28
Cl -2.21 1.11 -0.39
SMILES: Cc1csc([P@](CC=O)[C@H](Br)NC(=O)[C@]2(Cl)CC[C@]2(C)C=O)n1